**Isomers (computed, isolated molecules, 298.15 K)**

**C14H18N4S (±0.013 eV)**

| isomer | enthalpy above the lowest of these (eV) |
| --- | --- |
| Cc1cnnc(S)c1C#CN1C[C@H]2CCCC[C@H]2N1 | 0.000 |
| Cc1cnnc(S)c1C#CN1C[C@H]2CCCC[C@@H]2N1 | 0.052 |

**C8H16N2O2 (±0.02 eV)**

| isomer | enthalpy above the lowest of these (eV) |
| --- | --- |
| CC(=O)NC[C@](N)(O)C1CCC1 | 0.000 |
| CC(=O)NCN(C)/C=C/CCO | 0.494 |
| COC(=O)CN(C)/C=C\N(C)C | 1.378 |
| COC(CCC#N)(OC)N(C)C | 1.398 |
| CN(/C=C/[N+](=O)[O-])CC(C)(C)C | 3.109 |

**C17H19NO2 (±0.04 eV)**

| isomer | enthalpy above the lowest of these (eV) |
| --- | --- |
| NC(=O)[C@H]1CC[C@@H](Cc2ccc3cccc(O)c3c2)C1 | 0.000 |
| O=C(Cc1ccc2cnccc2c1)[C@H]1CCCOCC1 | 1.614 |
| CC(C)c1cccc(/C=N/O)c1Cc1cccc(O)c1 | 2.547 |
| C=CC#C[C@H]1CCC[C@H]1C(=O)Nc1ccccc1CO | 2.803 |

**C5H7BrO (±0.007 eV)**

| isomer | enthalpy above the lowest of these (eV) |
| --- | --- |
| C/C=C/C(=O)CBr | 0.000 |
| C/C=C\C(=O)CBr | 0.090 |

**C7H10N4O4S (±0.03 eV)**

| isomer | enthalpy above the lowest of these (eV) |
| --- | --- |
| NC(=O)c1cc(S(N)(=O)=O)cc(NCO)n1 | 0.000 |
| COC(=O)N(CN)S(=O)(=O)c1cnccn1 | 1.311 |

**C5H9ClOS (±0.016 eV)**

| isomer | enthalpy above the lowest of these (eV) |
| --- | --- |
| COCC(=S)CCCl | 0.000 |
| C/C(=C/[S@](C)=O)CCl | 0.157 |
| C=C[C@H](CCl)[S@](C)=O | 0.197 |